Tautomers (calculated, gas phase, 298.15 K, ±2 kJ/mol)

tautomer A: tautomer B | ΔH (A to B) (kJ/mol) | ΔG (A to B) (kJ/mol) | B at equilibrium (%)
C#CC1CCCC(NC(C)=O)C1: C#CC1CCCC(NC(=C)O)C1 | 106.3 | 108.2 | <1
C#CC1CCCC(NC(C)=O)C1: C#CC1CCCC(N=C(C)O)C1 | 55.1 | 54.5 | <1